**Car of single atoms of Al and O, Al12O13, calculated**

Start (Å):
O -4.28 0.13 0.02
O -2.60 0.11 0.00
O -0.65 0.00 -0.03
Al 1.08 -0.01 -0.01
Al 2.88 0.07 0.06
Al 4.70 -0.01 0.02
O 6.25 0.43 0.01
Al 6.13 2.20 -0.04
Al 4.64 2.41 -0.01
Al 2.87 2.62 -0.06
O 2.25 4.27 0.04
O 0.73 5.00 -0.00
O -1.14 4.99 0.01
Al -2.60 4.58 0.02
Al -3.54 2.96 -0.06
O -5.01 2.50 0.04
Al -6.19 1.80 0.04
O -1.92 -1.83 0.09
Al -5.37 -1.86 0.04
Al -4.51 -3.37 -0.08
O -2.84 -3.29 0.05
O 5.43 -1.90 0.04
Al 2.05 -1.84 0.07
O 2.79 -3.30 0.00
O 4.52 -3.36 -0.06

Relaxed: Al12O13
Energy released: 8127 kJ/mol, ±2%

Relaxed positions (Å):
O (-6.08, -0.93, 0.23); O (-3.61, 0.19, 1.07); O (-1.02, 0.38, -0.11); Al (0.51, -0.67, 0.16); Al (2.61, 0.87, 0.95); Al (4.91, 0.06, 0.04); O (6.54, 0.35, 0.22); Al (8.20, 0.64, 0.41); Al (4.59, 3.48, -1.51); Al (1.83, 2.86, -0.38); O (2.96, 3.82, -1.19); O (0.15, 3.04, -0.63); O (-2.74, 2.65, -0.02); Al (-1.17, 2.10, -0.29); Al (-4.07, 1.76, 0.46); O (-5.72, 1.91, 0.20); Al (-6.82, 0.60, 0.09); O (-0.57, -1.84, 1.04); Al (-4.48, -1.40, 0.54); Al (-2.06, -0.74, 0.90); O (-1.01, -0.98, 2.28); O (4.43, -1.69, -0.49); Al (2.76, -1.02, -0.88); O (1.18, -1.50, -1.23); O (4.36, -0.63, -1.66)

---

**Snake of single atoms of H, O and Si, Si4H4O3**

Start (Å):
Si -0.02 0.17 0.07
Si 0.82 1.12 -0.11
O 1.92 1.77 -0.03
Si 3.61 -0.13 0.11
O 4.33 -1.44 -0.10
H 5.44 -1.88 -0.03
H 6.35 -0.74 -0.06
Si 7.18 0.35 -0.14
H 7.88 1.58 -0.00
H 9.22 1.65 0.00
O 10.06 0.61 -0.01

Relaxed: Si3HO2 and SiH3O
Energy released: 872 kcal/mol, ±2%

Relaxed positions (Å):
Si 1.28 -0.70 1.00
Si 2.73 1.24 0.93
O 4.17 0.30 1.16
Si 3.46 -1.09 0.60
O 4.44 -1.88 -0.42
H 5.29 -1.44 -0.59
H 6.96 1.22 1.15
Si 6.66 1.01 -0.27
H 5.62 1.93 -0.79
H 8.07 1.26 -2.02
O 8.09 1.21 -1.06

---

**Spider of single atoms of Be and O, Be21O18**

Start (Å):
O 1.69 -0.00 -0.15
Be 0.89 1.16 -0.01
Be -0.41 1.52 -0.07
Be -1.37 0.60 0.03
Be -1.25 -0.58 -0.00
O -0.46 -1.40 -0.01
Be 0.93 -1.27 0.10
Be 2.77 1.11 0.66
O 3.90 1.78 1.31
O 4.97 2.09 0.03
O 5.77 2.47 -0.99
O 1.08 2.68 0.71
Be 1.57 3.95 1.19
O 2.06 4.90 0.10
O 2.30 5.86 -0.99
O -1.18 2.85 0.74
Be -1.66 3.93 1.16
O -2.00 4.89 0.10
Be -2.46 5.81 -1.10
O -2.79 1.18 0.80
Be -4.07 1.64 1.25
Be -4.91 2.02 0.09
Be -5.84 2.47 -1.06
Be -2.74 -1.14 0.71
O -3.89 -1.63 1.23
O -4.95 -2.04 0.04
O -5.63 -2.48 -1.02
Be -1.15 -2.77 0.70
O -1.55 -3.97 1.30
Be -1.89 -4.90 0.01
Be -2.35 -5.77 -1.11
O 1.18 -2.79 0.65
Be 1.66 -3.92 1.21
O 2.16 -4.84 0.09
Be 2.49 -5.72 -1.03
Be 2.65 -1.16 0.72
Be 3.99 -1.65 1.32
Be 4.90 -1.91 0.10
O 5.91 -2.44 -1.00

Relaxed: Be21O14 and 2 O2 (oxygen)
Energy released: 7226 kJ/mol, ±2%

---

**Spring of single atoms of B and N, B12N12**

Start (Å):
B (1.61, 1.08, 0.28); N (0.60, 1.98, 0.63); B (-0.78, 2.00, 0.80); N (-1.76, 0.95, 1.06); B (-2.18, -0.35, 1.30); N (-1.57, -1.44, 1.72); B (-0.51, -2.01, 1.92); N (0.89, -1.83, 2.29); B (1.80, -0.91, 2.50); N (2.09, 0.45, 2.74); B (1.36, 1.49, 2.93); N (0.19, 2.00, 3.31); B (-1.04, 1.77, 3.64); N (-2.05, 0.78, 3.86); B (-2.03, -0.52, 4.22); N (-1.27, -1.66, 4.39); B (0.03, -2.10, 4.71); N (1.29, -1.59, 4.98); B (2.10, -0.61, 5.27); N (2.05, 0.71, 5.68); B (1.13, 1.78, 5.81); N (-0.05, 2.07, 6.28); B (-1.32, 1.58, 6.51); N (-2.06, 0.39, 6.71)

Relaxed: B12N12
Energy released: 1452 kJ/mol, ±2%

Relaxed positions (Å):
B -1.54 1.25 -0.56
N -1.93 1.14 -1.84
B -2.21 0.76 -3.05
N -2.45 0.21 -4.26
B -2.02 -1.03 -4.16
N -1.54 -2.25 -3.87
B -1.12 -2.23 -2.62
N -0.75 -2.06 -1.35
B -0.81 -1.04 -0.57
N -0.92 0.09 0.21
B -0.54 0.23 1.55
N -0.20 0.35 2.75
B 0.14 0.48 4.07
N 0.45 0.60 5.28
B 0.79 0.73 6.63
N 1.79 -0.01 7.34
B 2.37 -0.22 8.50
N 2.93 -0.41 9.69
B 2.50 0.33 10.71
N 1.95 1.14 11.61
B 1.04 1.83 10.92
N 0.19 2.42 10.10
B 0.18 2.04 8.83
N 0.21 1.63 7.58

---

**Spring of single atoms of O, O25**

Start (Å):
O (1.90, -0.01, 0.09); O (1.66, 1.24, 0.27); O (0.61, 1.92, 0.55); O (-0.72, 1.94, 0.73); O (-1.51, 1.08, 0.98); O (-1.97, -0.11, 1.22); O (-1.38, -1.31, 1.59); O (-0.43, -1.99, 1.87); O (0.87, -1.65, 2.12); O (1.73, -0.84, 2.39); O (2.00, 0.30, 2.60); O (1.41, 1.47, 2.83); O (0.16, 1.86, 3.14); O (-1.11, 1.64, 3.40); O (-1.76, 0.70, 3.58); O (-1.96, -0.50, 3.88); O (-1.15, -1.55, 4.13); O (-0.01, -1.97, 4.47); O (1.19, -1.60, 4.71); O (1.81, -0.55, 4.88); O (1.80, 0.74, 5.26); O (1.19, 1.62, 5.41); O (-0.16, 2.01, 5.76); O (-1.23, 1.53, 5.99); O (-1.82, 0.32, 6.24)

Relaxed: 2 O3, 9 O2 (oxygen) and O
Energy released: 5329 kJ/mol, ±2%

Relaxed positions (Å):
O (0.28, -0.44, 0.28); O (1.27, 0.22, 0.07); O (-1.20, 2.29, 0.22); O (-2.03, 3.12, -0.07); O (-4.27, 0.84, 0.56); O (-3.41, 0.01, 0.75); O (-1.76, -2.59, 1.00); O (-1.36, -3.53, 1.65); O (0.87, -1.81, 3.15); O (1.79, -2.25, 2.50); O (2.60, 0.91, 2.92); O (2.07, 2.06, 2.81); O (0.83, 2.09, 2.53); O (-1.94, 2.58, 3.74); O (-2.91, 2.38, 3.05); O (-2.01, -0.60, 3.55); O (-2.02, -1.56, 4.28); O (0.13, -3.25, 5.50); O (3.07, -2.37, 5.62); O (2.98, -1.16, 5.55); O (3.51, 1.81, 6.02); O (3.68, 2.87, 5.47); O (0.42, 2.64, 5.85); O (0.02, 1.44, 5.96); O (0.50, 0.60, 5.14)

---

**Star of single atoms of Al, Cl and H, Al6H6Cl8**

Start (Å):
Cl -0.50 4.46 -0.02
Cl -1.14 2.83 -0.05
H -1.60 1.07 -0.03
H -2.22 -0.50 0.01
Al -2.68 -2.20 -0.04
Al -3.29 -3.89 0.05
Al -1.65 -3.39 -0.02
Cl -0.15 -2.49 -0.06
H 1.20 -1.48 -0.09
Cl 2.78 -0.38 0.05
Al 4.05 0.72 0.09
H 5.58 1.68 0.07
Al 2.59 1.90 0.04
H 0.96 1.91 -0.02
Al -2.74 1.93 -0.00
Cl -4.54 1.86 0.04
Cl -4.18 0.61 0.03
H 1.62 -3.51 -0.01
Cl 2.90 -4.57 0.01
Cl 2.64 -2.21 0.07

Relaxed: Al6H4Cl6 and 2 HCl (hydrogen chloride)
Energy released: 8020 kJ/mol, ±2%

Heated to 2200 K, 1.5 ps at each temperature: Al2HCl, 2 AlHCl2, AlH, 2 HCl (hydrogen chloride) and AlCl